## Computed tautomers (gas phase, 298.15 K, from a machine-learned potential, ±0.03 eV)

| tautomer A | tautomer B | ΔH (A to B) (eV) | ΔG (A to B) (eV) |
| --- | --- | --- | --- |
| CC(=O)C1CCC(C(=O)O)CC1N(C)C | C=C(O)C1CCC(=C(O)O)CC1N(C)C | 1.525 | 1.555 |
| CC(=O)C1CCC(C(=O)O)CC1N(C)C | CC(O)=C1CCC(=C(O)O)CC1N(C)C | 1.413 | 1.438 |
| CC(=O)C1CCC(C(=O)O)CC1N(C)C | C=C(O)C1CCC(C(=O)O)CC1N(C)C | 0.431 | 0.499 |
| CC(=O)C1CCC(C(=O)O)CC1N(C)C | CC(O)=C1CCC(C(=O)O)CC1N(C)C | 0.375 | 0.408 |
| CC(=O)C1CCC(C=O)CC1N | C=C(O)C1CCC(=CO)CC1N | 0.733 | 0.801 |
| CC(=O)C1CCC(C=O)CC1N | CC(O)=C1CCC(=CO)CC1N | 0.741 | 0.779 |
| CC(=O)C1CCC(C=O)CC1N | CC(O)=C1CCC(C=O)CC1N | 0.448 | 0.472 |
| CC(=O)C1CCC(C=O)CC1N | CC(=O)C1CCC(=CO)CC1N | 0.335 | 0.345 |
| CC(=O)C1CCC(CO)CC1C1CC1 | C=C(O)C1CCC(CO)CC1C1CC1 | 0.577 | 0.603 |
| CC(=O)C1CCC(CO)CC1C1CC1 | CC(O)=C1CCC(CO)CC1C1CC1 | 0.606 | 0.593 |
| CC(=O)C1CCC([N+](=O)[O-])C(Cl)C1 | CC(=O)C1CCC(=[N+]([O-])O)C(Cl)C1 | 0.507 | 0.507 |
| CC(=O)C1CCC([N+](=O)[O-])C(Cl)C1 | C=C(O)C1CCC(=[N+]([O-])O)C(Cl)C1 | 0.975 | 1.000 |
| CC(=O)C1CCC([N+](=O)[O-])C(Cl)C1 | CC(O)=C1CCC(=[N+]([O-])O)C(Cl)C1 | 0.977 | 0.973 |
| CC(=O)C1CCC([N+](=O)[O-])C(Cl)C1 | C=C(O)C1CCC([N+](=O)[O-])C(Cl)C1 | 0.451 | 0.478 |
| CC(=O)NC1CC(C(N)=O)CCC1C(C)C | CC(=O)NC1CC(C(=N)O)CCC1C(C)C | 0.530 | 0.563 |
| CC(=O)NC1CC(C(N)=O)CCC1C(C)C | C=C(O)NC1CC(C(=N)O)CCC1C(C)C | 1.740 | 1.805 |
| CC(=O)NC1CC(C(N)=O)CCC1C(C)C | CC(O)=NC1CC(C(=N)O)CCC1C(C)C | 1.116 | 1.169 |
| CC(=O)NC1CC(C(N)=O)CCC1C(C)C | CC(O)=NC1CC(C(N)=O)CCC1C(C)C | 0.634 | 0.643 |
| CC(=O)NC1CC(CN)CCC1OC(C)=O | CC(=O)OC1CCC(CN)CC1N=C(C)O | 0.660 | 0.690 |
| CC(=O)NC1CC(CN)CCC1OC(C)=O | C=C(O)NC1CC(CN)CCC1OC(C)=O | 1.188 | 1.270 |
| CC(=O)NC1CC(CN)CCC1OC(C)=O | C=C(O)OC1CCC(CN)CC1NC(C)=O | 1.210 | 1.234 |
| CC(=O)NC1CC(CN)CCC1OC(C)=O | C=C(O)OC1CCC(CN)CC1N=C(C)O | 1.697 | 1.779 |